# Bond dissociation enthalpies (computed, gas phase, 298.15 K, ±0.02 eV)

## CC(=O)OC(O)C(C)O

| bond | radicals formed | bond dissociation enthalpy (eV) |
| --- | --- | --- |
| C-C | [CH3] + CC(O)C(O)O[C]=O | 4.126 |
| C-O | C[C]=O + CC(O)C([O])O | 4.273 |
| C-O | CC([O])=O + CC(O)[CH]O | 4.108 |
| C-O | CC(=O)O[CH]C(C)O + [OH] | 4.501 |
| C-C | CC(=O)O[CH]O + C[CH]O | 3.857 |
| C-C | CC(=O)OC(O)[CH]O + [CH3] | 3.813 |
| C-O | C[CH]C(O)OC(C)=O + [OH] | 4.250 |
| C-H | [CH2]C(=O)OC(O)C(C)O + [H] | 4.274 |
| C-H | CC(=O)O[C](O)C(C)O + [H] | 4.301 |
| O-H | CC(=O)OC([O])C(C)O + [H] | 4.710 |
| C-H | C[C](O)C(O)OC(C)=O + [H] | 4.081 |
| C-H | [CH2]C(O)C(O)OC(C)=O + [H] | 4.468 |
| O-H | CC(=O)OC(O)C(C)[O] + [H] | 4.700 |

## CC(=O)OCC(O)C(O)C#N

| bond | radicals formed | bond dissociation enthalpy (eV) |
| --- | --- | --- |
| C-C | [CH3] + N#CC(O)C(O)CO[C]=O | 4.286 |
| C-O | C[C]=O + N#CC(O)C(O)C[O] | 4.469 |
| C-O | CC([O])=O + [CH2]C(O)C(O)C#N | 3.977 |
| C-C | [CH2]OC(C)=O + N#CC(O)[CH]O | 3.918 |
| C-O | CC(=O)OC[CH]C(O)C#N + [OH] | 4.220 |
| C-C | CC(=O)OC[CH]O + N#C[CH]O | 3.231 |
| C-O | CC(=O)OCC(O)[CH]C#N + [OH] | 3.861 |
| C-C | CC(=O)OCC(O)[CH]O + [C]#N | 4.957 |
| C-H | [CH2]C(=O)OCC(O)C(O)C#N + [H] | 4.349 |
| C-H | CC(=O)O[CH]C(O)C(O)C#N + [H] | 4.424 |
| C-H | CC(=O)OC[C](O)C(O)C#N + [H] | 4.108 |
| O-H | CC(=O)OCC([O])C(O)C#N + [H] | 4.751 |
| C-H | CC(=O)OCC(O)[C](O)C#N + [H] | 3.924 |
| O-H | CC(=O)OCC(O)C([O])C#N + [H] | 4.731 |

## CC(=O)OCC(O)CO

| bond | radicals formed | bond dissociation enthalpy (eV) |
| --- | --- | --- |
| C-C | [CH3] + O=[C]OCC(O)CO | 4.163 |
| C-O | C[C]=O + [O]CC(O)CO | 4.370 |
| C-O | CC([O])=O + [CH2]C(O)CO | 3.978 |
| C-C | [CH2]OC(C)=O + O[CH]CO | 3.839 |
| C-O | CC(=O)OC[CH]CO + [OH] | 4.247 |
| C-C | CC(=O)OC[CH]O + [CH2]O | 3.608 |
| C-O | [CH2]C(O)COC(C)=O + [OH] | 4.268 |
| C-H | [CH2]C(=O)OCC(O)CO + [H] | 4.274 |
| C-H | CC(=O)O[CH]C(O)CO + [H] | 4.413 |
| C-H | CC(=O)OC[C](O)CO + [H] | 4.085 |
| O-H | CC(=O)OCC([O])CO + [H] | 4.740 |
| C-H | CC(=O)OCC(O)[CH]O + [H] | 4.175 |
| O-H | CC(=O)OCC(O)C[O] + [H] | 4.685 |

## CC(C)C(O)C(C)O

| bond | radicals formed | bond dissociation enthalpy (eV) |
| --- | --- | --- |
| C-C | [CH3] + C[CH]C(O)C(C)O | 3.791 |
| C-C | C[CH]C + CC(O)[CH]O | 3.693 |
| C-O | CC(C)[CH]C(C)O + [OH] | 4.216 |
| C-C | CC(C)[CH]O + C[CH]O | 3.651 |
| C-C | CC(C)C(O)[CH]O + [CH3] | 3.766 |
| C-O | C[CH]C(O)C(C)C + [OH] | 4.183 |
| C-H | [CH2]C(C)C(O)C(C)O + [H] | 4.420 |
| C-H | C[C](C)C(O)C(C)O + [H] | 4.140 |
| C-H | CC(C)[C](O)C(C)O + [H] | 4.057 |
| O-H | CC(C)C([O])C(C)O + [H] | 4.566 |
| C-H | C[C](O)C(O)C(C)C + [H] | 4.036 |
| C-H | [CH2]C(O)C(O)C(C)C + [H] | 4.420 |
| O-H | CC(C)C(O)C(C)[O] + [H] | 4.572 |